# Computed electron affinities of radicals (isolated molecules, 298.15 K, ±1.9 kJ/mol)

| radical | anion | electron affinity (kJ/mol) |
| --- | --- | --- |
| C=C[C](O)C(=O)OCCl | C=C[C-](O)C(=O)OCCl | 177.1 |
| C#CCC=C[S] | C#CCC=C[S-] | 228.3 |
| C=CC([O])C(=O)OCCl | C=CC([O-])C(=O)OCCl | 265.4 |
| [C]#CCC=CS | [C-]#CCC=CS | 316.6 |